Bond dissociation enthalpies, computed (gas phase, 298.15 K, some bonds left out, ±2 kJ/mol)

**COP(=O)(OC)c1ccc(C2CC2)cc1**

bond: radicals formed; bond dissociation enthalpy (kJ/mol)
C-O: [CH3] + COP([O])(=O)c1ccc(C2CC2)cc1; 377
O-P: C[O] + CO[P](=O)c1ccc(C2CC2)cc1; 457
C-P: CO[P](=O)OC + [c]1ccc(C2CC2)cc1; 437
C-C: COP(=O)(OC)c1cc[c]cc1 + [CH]1CC1; 473
C-H: [CH2]OP(=O)(OC)c1ccc(C2CC2)cc1 + [H]; 418
C-H: COP(=O)(OC)c1[c]cc(C2CC2)cc1 + [H]; 473
C-H: COP(=O)(OC)c1c[c]c(C2CC2)cc1 + [H]; 469
C-H: COP(=O)(OC)c1ccc([C]2CC2)cc1 + [H]; 408
C-H: COP(=O)(OC)c1ccc(C2[CH]C2)cc1 + [H]; 457

**C#Cc1nc(N)cs1**

C-C: [C]#C + Nc1cs[c]n1; 575
C-N: C#Cc1n[c]cs1 + [NH2]; 450
C-H: [C]#Cc1nc(N)cs1 + [H]; 527
N-H: C#Cc1nc([NH])cs1 + [H]; 375
C-H: C#Cc1nc(N)[c]s1 + [H]; 478

**COBCS(C)(=O)=O**

C-O: [CH3] + CS(=O)(=O)CB[O]; 343
B-O: C[O] + [BH]CS(C)(=O)=O; 594
C-B: [BH]OC + [CH2]S(C)(=O)=O; 453
C-S: [CH2]BOC + C[S](=O)=O; 283
C-S: COBC[S](=O)=O + [CH3]; 299
C-H: [CH2]OBCS(C)(=O)=O + [H]; 414
B-H: CO[B]CS(C)(=O)=O + [H]; 439
C-H: COB[CH]S(C)(=O)=O + [H]; 408
C-H: [CH2]S(=O)(=O)CBOC + [H]; 437

**O=Cc1cscc1C(F)(F)F**

C-C: [CH]=O + FC(F)(F)c1[c]csc1; 421
C-C: O=Cc1[c]csc1 + F[C](F)F; 468
C-F: O=Cc1cscc1[C](F)F + [F]; 505
C-H: O=[C]c1cscc1C(F)(F)F + [H]; 383
C-H: O=Cc1[c]scc1C(F)(F)F + [H]; 502
C-H: O=Cc1cs[c]c1C(F)(F)F + [H]; 500

**Nc1nnc[nH]1**

C-N: [NH2] + [c]1nnc[nH]1; 468
N-H: [NH]c1nnc[nH]1 + [H]; 369
C-H: Nc1nn[c][nH]1 + [H]; 493
N-H: NC1=NN=C[N]1 + [H]; 357

**CSc1cccc(-c2ccccc2)n1**

C-S: [CH3] + [S]c1cccc(-c2ccccc2)n1; 309
C-S: C[S] + [c]1cccc(-c2ccccc2)n1; 353
C-C: CSc1ccc[c]n1 + [c]1ccccc1; 480
C-H: [CH2]Sc1cccc(-c2ccccc2)n1 + [H]; 396
C-H: CSc1[c]ccc(-c2ccccc2)n1 + [H]; 477
C-H: CSc1c[c]cc(-c2ccccc2)n1 + [H]; 469
C-H: CSc1cc[c]c(-c2ccccc2)n1 + [H]; 471
C-H: CSc1cccc(-c2[c]cccc2)n1 + [H]; 466
C-H: CSc1cccc(-c2c[c]ccc2)n1 + [H]; 471
C-H: CSc1cccc(-c2cc[c]cc2)n1 + [H]; 472

**CC(=O)Nc1cccnn1**

C-C: [CH3] + O=[C]Nc1cccnn1; 374
C-N: C[C]=O + [NH]c1cccnn1; 371
C-N: CC([NH])=O + [c]1cccnn1; 469
C-H: [CH2]C(=O)Nc1cccnn1 + [H]; 410
N-H: CC(=O)[N]c1cccnn1 + [H]; 447
C-H: CC(=O)Nc1[c]ccnn1 + [H]; 472
C-H: CC(=O)Nc1c[c]cnn1 + [H]; 468
C-H: CC(=O)Nc1cc[c]nn1 + [H]; 460

**CC(C)N1CCOC(Br)C1**

C-C: [CH3] + C[CH]N1CCOC(Br)C1; 341
C-N: C[CH]C + BrC1C[N]CCO1; 333
C-Br: CC(C)N1C[CH]OCC1 + [Br]; 296
C-H: [CH2]C(C)N1CCOC(Br)C1 + [H]; 424
C-H: C[C](C)N1CCOC(Br)C1 + [H]; 386
C-H: CC(C)N1[CH]COC(Br)C1 + [H]; 384
C-H: CC(C)N1C[CH]OC(Br)C1 + [H]; 414
C-H: CC(C)N1CCO[C](Br)C1 + [H]; 410